Reaction enthalpies from bond strengths (computed, gas phase, 298.15 K, bond dissociation enthalpies in kJ/mol, machine-learned potential, ±2 kJ/mol):

C=CCNc1cccc(CO)c1 + O → OCO + C=CCNc1ccccc1; broken C-C in C=CCNc1cccc(CO)c1 413, O-H in O 496; formed C-O in OCO 413, C-H in C=CCNc1ccccc1 470; ΔH 909 - 883 = 26 kJ/mol

CCc1nscc1CCl + C → CCC + ClCc1cnsc1; broken C-C in CCc1nscc1CCl 433, C-H in C 438; formed C-C in CCC 372, C-H in ClCc1cnsc1 465; ΔH 871 - 837 = 34 kJ/mol